## Geometry, computed (gas phase, Å, at the energy minimum)

### COC(=O)C[C@H](C)OC(=O)CCC#N, C9H13NO4

27
C9H13NO4
N 1.98 -2.60 -0.29
H 2.36 0.44 0.37
C 0.13 -0.22 1.90
C 2.23 -1.63 0.29
H -0.74 2.28 -1.01
O -0.74 -0.86 2.42
C 2.51 -0.40 1.04
H -1.78 2.66 1.26
O 0.87 0.63 -2.11
C -0.12 -1.66 -2.96
H 0.28 -1.19 -3.85
H 1.73 -1.12 2.94
H 0.69 -2.03 -2.34
C -1.19 1.30 -1.05
C -2.24 1.67 1.21
H 3.55 -0.42 1.35
H -0.79 -2.47 -3.22
H -2.16 1.36 -1.54
C -1.39 0.76 0.36
O -0.92 -0.72 -2.22
H -2.33 1.27 2.22
H -3.23 1.77 0.78
H -1.81 -0.24 0.33
C 1.60 -0.28 2.27
O -0.05 0.66 0.90
C -0.28 0.40 -1.85
H 1.85 0.63 2.80

Rotational constants (GHz): 0.743, 0.665, 0.431

### CCCOCP(C)C, C6H15OP

23
C6H15OP
C 0.81 0.53 -2.35
O -0.23 0.41 -0.21
C -0.52 -1.64 2.00
H 1.25 -1.37 -1.43
H -1.35 -2.23 1.62
H 0.29 -1.65 1.28
H 1.65 1.05 -1.90
H -2.24 0.13 0.21
H 0.67 0.94 -3.35
H 1.24 0.67 1.90
C -1.36 0.64 0.61
C -0.43 0.84 -1.54
P -1.10 0.07 2.34
C 1.09 -0.96 -2.42
H 1.97 -1.17 -3.02
H 0.25 -1.49 -2.87
H -1.31 0.33 -1.97
H -0.64 1.92 -1.55
C 0.51 0.88 2.68
H 0.36 1.96 2.75
H -1.59 1.72 0.64
H 0.88 0.53 3.64
H -0.19 -2.09 2.93

Rotational constants (GHz): 2.916, 0.802, 0.755

### C#C[C@]1(O)Cc2nc(CCO)cc(B(O)O)c21, C11H12BNO4

29
C11H12BNO4
C 2.96 0.05 1.24
H -2.14 -1.99 1.80
H -2.40 -1.76 -2.25
C -0.33 -1.31 0.70
H -1.45 -3.22 0.69
H 3.78 1.15 2.89
C -4.19 0.22 0.12
O -1.58 0.24 -3.10
C -3.27 -0.52 -0.12
O -0.02 1.98 -3.05
H -1.88 0.71 -3.88
C 1.24 0.42 -0.57
H -5.01 0.86 0.32
C 1.63 -0.24 0.61
B -0.54 0.86 -2.48
H 3.37 -0.88 1.64
C -0.02 0.21 -1.16
H 0.69 2.38 -2.54
C -2.13 -1.41 -0.39
C -1.57 -2.16 0.89
H 2.08 0.70 3.08
H 1.95 1.10 -1.01
H 2.24 2.91 2.51
O 2.45 2.30 1.80
N 0.85 -1.13 1.27
C 2.83 1.05 2.37
C -0.79 -0.69 -0.44
O -2.39 -2.29 -1.45
H 3.65 0.45 0.50

Rotational constants (GHz): 0.659, 0.336, 0.268

### C=Cc1ccnc(C2CC2)c1, C10H11N

22
C10H11N
H 4.59 -0.54 -2.11
C -3.24 0.72 0.36
C 0.21 -0.30 -0.80
H 2.21 -0.78 -2.43
C 2.58 -0.40 -1.48
H -0.06 -0.71 -1.76
H 2.85 0.66 1.08
N -0.50 0.51 1.34
C 0.79 0.73 1.63
H -2.86 1.52 0.97
H 4.33 0.09 -0.39
C 3.90 -0.28 -1.31
H -2.39 -0.65 -1.17
C -0.78 0.00 0.13
H -4.08 0.95 -0.27
C 1.55 -0.08 -0.49
C 1.84 0.45 0.77
H 0.98 1.14 2.61
H -2.68 -0.76 1.90
H -3.90 -1.38 0.68
C -2.21 -0.24 -0.18
C -3.14 -0.66 0.92

Rotational constants (GHz): 3.188, 0.616, 0.538

### FCCSCOC(F)(F)F, C4H6F4OS

16
C4H6F4OS
C -0.67 1.72 -0.65
H 0.12 1.55 -1.38
H 1.68 0.29 -0.08
C 1.06 -2.14 0.66
F 0.25 -3.17 0.66
H -1.01 2.75 -0.76
C -1.83 0.78 -0.87
H 1.74 0.18 1.70
H -2.62 0.96 -0.14
F 1.93 -2.28 1.67
C 1.09 0.20 0.83
S 0.02 1.60 1.01
F -2.35 1.00 -2.14
H -1.52 -0.26 -0.81
O 0.32 -1.02 0.78
F 1.78 -2.16 -0.46

Rotational constants (GHz): 1.673, 0.580, 0.479